# Computed bond dissociation enthalpies (isolated molecules, 298.15 K, some bonds left out, machine-learned potential, ±3 kJ/mol)

## CC(=O)Nc1nc2ccc(S)cc2[nH]1

bond: radicals formed; bond dissociation enthalpy (kJ/mol)
- C-C: [CH3] + O=[C]Nc1nc2ccc(S)cc2[nH]1; 383.5
- C-N: C[C]=O + [NH]c1nc2ccc(S)cc2[nH]1; 342.9
- C-N: CC([NH])=O + Sc1ccc2n[c][nH]c2c1; 508.2
- C-S: CC(=O)Nc1nc2cc[c]cc2[nH]1 + [SH]; 367.1
- C-H: [CH2]C(=O)Nc1nc2ccc(S)cc2[nH]1 + [H]; 409.2
- N-H: CC(=O)[N]c1nc2ccc(S)cc2[nH]1 + [H]; 391.6
- C-H: CC(=O)Nc1nc2[c]cc(S)cc2[nH]1 + [H]; 478.5
- C-H: CC(=O)Nc1nc2c[c]c(S)cc2[nH]1 + [H]; 473.5
- S-H: CC(=O)Nc1nc2ccc([S])cc2[nH]1 + [H]; 324.8
- C-H: CC(=O)Nc1nc2ccc(S)[c]c2[nH]1 + [H]; 477.1
- N-H: CC(=O)NC1=Nc2ccc(S)cc2[N]1 + [H]; 389.1

## CC(=O)Nc1nc2ccc([N+](=O)[O-])cc2[nH]1

- C-C: [CH3] + O=[C]Nc1nc2ccc([N+](=O)[O-])cc2[nH]1; 386.4
- C-N: C[C]=O + [NH]c1nc2ccc([N+](=O)[O-])cc2[nH]1; 357.6
- C-N: CC([NH])=O + O=[N+]([O-])c1ccc2n[c][nH]c2c1; 512.6
- C-H: [CH2]C(=O)Nc1nc2ccc([N+](=O)[O-])cc2[nH]1 + [H]; 409.5
- C-H: CC(=O)Nc1nc2[c]cc([N+](=O)[O-])cc2[nH]1 + [H]; 482.2
- C-H: CC(=O)Nc1nc2c[c]c([N+](=O)[O-])cc2[nH]1 + [H]; 483.7
- C-H: CC(=O)Nc1nc2ccc([N+](=O)[O-])[c]c2[nH]1 + [H]; 487.3
- N-H: CC(=O)NC1=Nc2ccc([N+](=O)[O-])cc2[N]1 + [H]; 415.0
- C-N: CC(=O)Nc1nc2cc[c]cc2[nH]1 + O=[N+][O-]; 315.3

## CC(=O)Oc1ccc2nc(C(C)(C)C)[nH]c2c1

- C-C: [CH3] + CC(C)(C)c1nc2ccc(O[C]=O)cc2[nH]1; 388.2
- C-O: C[C]=O + CC(C)(C)c1nc2ccc([O])cc2[nH]1; 301.5
- C-O: CC([O])=O + CC(C)(C)c1nc2cc[c]cc2[nH]1; 418.2
- C-C: CC(=O)Oc1ccc2n[c][nH]c2c1 + C[C](C)C; 445.1
- C-C: C[C](C)c1nc2ccc(OC(C)=O)cc2[nH]1 + [CH3]; 329.0
- C-H: [CH2]C(=O)Oc1ccc2nc(C(C)(C)C)[nH]c2c1 + [H]; 411.8
- C-H: CC(=O)Oc1[c]cc2nc(C(C)(C)C)[nH]c2c1 + [H]; 480.4
- C-H: CC(=O)Oc1c[c]c2nc(C(C)(C)C)[nH]c2c1 + [H]; 479.8
- C-H: [CH2]C(C)(C)c1nc2ccc(OC(C)=O)cc2[nH]1 + [H]; 425.9
- N-H: CC(=O)Oc1ccc2c(c1)[N]C(C(C)(C)C)=N2 + [H]; 404.9
- C-H: CC(=O)Oc1[c]c2[nH]c(C(C)(C)C)nc2cc1 + [H]; 475.7

## CC(=O)Oc1ccc2nc(C(C)=O)[nH]c2c1

- C-C: [CH3] + CC(=O)c1nc2ccc(O[C]=O)cc2[nH]1; 393.5
- C-O: C[C]=O + CC(=O)c1nc2ccc([O])cc2[nH]1; 307.7
- C-O: CC([O])=O + CC(=O)c1nc2cc[c]cc2[nH]1; 418.0
- C-C: CC(=O)Oc1ccc2n[c][nH]c2c1 + C[C]=O; 439.8
- C-C: CC(=O)Oc1ccc2nc([C]=O)[nH]c2c1 + [CH3]; 381.2
- C-H: [CH2]C(=O)Oc1ccc2nc(C(C)=O)[nH]c2c1 + [H]; 412.0
- C-H: CC(=O)Oc1[c]cc2nc(C(C)=O)[nH]c2c1 + [H]; 481.5
- C-H: CC(=O)Oc1c[c]c2nc(C(C)=O)[nH]c2c1 + [H]; 481.2
- C-H: [CH2]C(=O)c1nc2ccc(OC(C)=O)cc2[nH]1 + [H]; 399.4
- N-H: CC(=O)Oc1ccc2c(c1)[N]C(C(C)=O)=N2 + [H]; 437.8
- C-H: CC(=O)Oc1[c]c2[nH]c(C(C)=O)nc2cc1 + [H]; 477.0